## Enthalpies of isomers of C6H8OS (computed, isolated molecules, 298.15 K, from a machine-learned potential, ±0.8 kJ/mol)

isomer           relative enthalpy (kJ/mol)
C=C/C=C(\C=O)SC  13
C=C/C=C(/C=O)SC  0